**Conformers (computed, isolated molecules, atoms numbered as in the SMILES, hydrogens last, ±0.4 kJ/mol)**

CCOc1ncccc1S(=O)(=O)[C@H]1Cc2ccccc21:

conformer	shape	energy above the lowest (kJ/mol)
1	C1-C2-O3-C4 178°; C2-O3-C4-N5 5°; C8-C9-S10-O11 6°; C9-S10-C13-C14 -157°	0.0
2	C1-C2-O3-C4 -179°; C2-O3-C4-N5 3°; C8-C9-S10-O11 -123°; C9-S10-C13-C14 -154°	0.1
3	C1-C2-O3-C4 -83°; C2-O3-C4-N5 0°; C8-C9-S10-O11 6°; C9-S10-C13-C14 -157°	1.9
4	C1-C2-O3-C4 -179°; C2-O3-C4-N5 -3°; C8-C9-S10-O11 145°; C9-S10-C13-C14 -54°	5.3

CCOc1ncccc1S(N)(=O)=O:

conformer	shape	energy above the lowest (kJ/mol)
1	C1-C2-O3-C4 -178°; C2-O3-C4-N5 -7°; C8-C9-S10-N11 -127°; C9-S10-N11-H22 69°	0.0
2	C1-C2-O3-C4 -177°; C2-O3-C4-N5 -3°; C8-C9-S10-N11 -124°; C9-S10-N11-H22 -99°	4.2
3	C1-C2-O3-C4 83°; C2-O3-C4-N5 -1°; C8-C9-S10-N11 -124°; C9-S10-N11-H22 -99°	6.4

CCOc1nccn1/C(=N/O[C@](C)(CS)CC(C)C)OC:

conformer	shape	energy above the lowest (kJ/mol)
1	C1-C2-O3-C4 176°; C2-O3-C4-N5 -4°; C7-N8-C9-N10 -144°; C9-N10-O11-C12 170°; N10-O11-C12-C13 64°	0.0
2	C1-C2-O3-C4 -80°; C2-O3-C4-N5 -2°; C7-N8-C9-N10 -37°; C9-N10-O11-C12 -177°; N10-O11-C12-C13 66°	3.1
3	C1-C2-O3-C4 -81°; C2-O3-C4-N5 -2°; C7-N8-C9-N10 141°; C9-N10-O11-C12 -165°; N10-O11-C12-C13 -62°	3.3
4	C1-C2-O3-C4 -81°; C2-O3-C4-N5 -2°; C7-N8-C9-N10 143°; C9-N10-O11-C12 -162°; N10-O11-C12-C13 63°	6.2
5	C1-C2-O3-C4 -177°; C2-O3-C4-N5 2°; C7-N8-C9-N10 150°; C9-N10-O11-C12 -167°; N10-O11-C12-C13 -37°	12.9

CCOc1nccn1P(C)C:

conformer	shape	energy above the lowest (kJ/mol)
1	C1-C2-O3-C4 -180°; C2-O3-C4-N5 0°; C7-N8-P9-C10 129°	0.0
2	C1-C2-O3-C4 -79°; C2-O3-C4-N5 -4°; C7-N8-P9-C10 -128°	1.1
3	C1-C2-O3-C4 -179°; C2-O3-C4-N5 0°; C7-N8-P9-C10 -50°	7.2
4	C1-C2-O3-C4 -80°; C2-O3-C4-N5 -3°; C7-N8-P9-C10 -51°	8.2

CCOc1nccnc1C(=O)O:

conformer	shape	energy above the lowest (kJ/mol)
1	C1-C2-O3-C4 -180°; C2-O3-C4-N5 0°; N8-C9-C10-O11 180°; C9-C10-O12-H20 0°; hydrogen bond O12-H···N8 1.96 Å	0.0
2	C1-C2-O3-C4 -81°; C2-O3-C4-N5 -2°; N8-C9-C10-O11 179°; C9-C10-O12-H20 0°; hydrogen bond O12-H···N8 1.95 Å	2.6
3	C1-C2-O3-C4 178°; C2-O3-C4-N5 1°; N8-C9-C10-O11 -142°; C9-C10-O12-H20 -178°	12.1
4	C1-C2-O3-C4 180°; C2-O3-C4-N5 0°; N8-C9-C10-O11 -1°; C9-C10-O12-H20 1°	13.6

CCOc1nccnc1N:

conformer	shape	energy above the lowest (kJ/mol)
1	C1-C2-O3-C4 180°; C2-O3-C4-N5 0°; N8-C9-N10-H18 -161°	0.0
2	C1-C2-O3-C4 -81°; C2-O3-C4-N5 -1°; N8-C9-N10-H18 161°	1.8

19
CCOc1nccnc1N conformer 1, 0.0 kJ/mol
C -2.0731 -0.3997 -2.3667
C -0.8847 0.2594 -1.7159
O -0.7282 -0.3419 -0.4232
C 0.2965 0.1158 0.3228
N 1.0946 1.0497 -0.1063
C 2.0957 1.4163 0.7322
C 2.2573 0.8200 1.9550
N 1.4312 -0.1536 2.3984
C 0.4475 -0.5024 1.5997
N -0.4686 -1.4330 2.0113
H -1.9071 -1.4694 -2.4785
H -2.9717 -0.2470 -1.7724
H -2.2349 0.0287 -3.3544
H -1.0276 1.3320 -1.5909
H 0.0307 0.1114 -2.2878
H 2.7591 2.1949 0.3869
H 3.0612 1.1079 2.6166
H -1.0028 -1.8834 1.2905
H -0.1749 -2.0056 2.7827

19
CCOc1nccnc1N conformer 2, 1.8 kJ/mol
C -0.9881 -2.3121 -1.0154
C -1.5014 -0.9051 -1.2182
O -0.4328 0.0550 -1.1883
C 0.0076 0.4369 0.0274
N -0.5165 -0.0162 1.1288
C 0.0189 0.4456 2.2861
C 1.0653 1.3299 2.2856
N 1.6128 1.7984 1.1426
C 1.0876 1.3698 0.0165
N 1.5467 1.8550 -1.1782
H -0.2368 -2.5558 -1.7645
H -1.8119 -3.0188 -1.1113
H -0.5537 -2.4225 -0.0252
H -2.2354 -0.6395 -0.4606
H -1.9391 -0.7829 -2.2054
H -0.4143 0.0769 3.2038
H 1.4983 1.6853 3.2093
H 1.3439 1.3042 -1.9926
H 2.4489 2.2958 -1.1402